Geometry, calculated (gas phase, Å, at the energy minimum)

20
C6H9NO3S
C -0.39 1.89 1.03
H -2.07 -2.97 -0.90
H 0.07 1.49 1.93
H -2.07 -1.64 0.30
H 1.62 -1.93 -0.66
C -1.45 -2.28 -0.32
O 1.79 -1.77 0.30
N -0.87 0.76 0.22
O 0.77 -0.69 1.95
S -0.59 -1.24 -1.50
H 0.92 0.43 -0.92
H 2.05 4.00 -0.87
H -1.38 1.14 -0.57
C 0.18 -0.09 -0.30
C 0.57 2.75 0.31
C 1.35 3.40 -0.32
H -1.26 2.47 1.32
O 0.55 -2.03 -2.05
H -0.72 -2.83 0.27
C 0.93 -0.87 0.77
SMILES: C#CCN[C@@H](C(=O)O)[S@](C)=O

43
C14H24N2O2S
H -1.66 1.23 -1.47
H -3.14 -3.26 1.36
H 1.15 -2.39 -1.36
N 1.34 2.17 -1.06
C -0.47 -1.07 -1.89
H -3.08 -0.43 2.50
C -2.64 -0.69 0.41
C 1.56 2.15 0.38
C -1.31 -2.56 2.25
H 1.47 3.17 0.77
H 0.01 -3.09 -2.51
H -2.98 0.32 0.16
H -3.29 -2.83 3.05
H 3.03 0.57 0.36
H -1.52 -1.15 -2.20
C 0.10 2.06 -1.64
H 0.47 -1.99 1.19
O -0.22 2.66 -2.64
H 0.70 -0.13 -0.40
C 2.34 2.95 -1.77
S -0.80 -3.32 -0.31
C -0.60 -2.07 0.99
N -0.78 1.20 -0.98
H 0.08 -0.61 -2.71
H -2.93 -1.35 -0.40
H -0.88 -0.00 1.39
H -1.01 -1.90 3.07
C 0.09 -2.46 -1.62
C -3.31 -1.15 1.70
H 3.21 1.72 1.70
H 2.12 2.93 -2.83
C -2.83 -2.53 2.11
H 2.33 3.99 -1.41
C -1.12 -0.69 0.56
H 3.99 3.46 0.16
H -4.40 -1.15 1.58
H 4.97 2.01 -0.12
H 0.80 1.54 0.86
H -0.96 -3.56 2.51
C 2.97 1.63 0.64
O 3.61 2.40 -1.56
C 3.96 2.42 -0.19
C -0.36 -0.17 -0.66
SMILES: O=C(N[C@@H]1CCS[C@@H]2CCCC[C@H]12)N1CCCOC1

43
C14H24N2O2S
H -1.40 -2.66 1.16
H -0.81 4.55 -3.07
S 0.70 -2.71 3.08
O -2.24 0.17 -1.04
H 3.33 -3.48 -0.35
C -0.25 -0.96 0.46
C -0.71 -1.59 2.87
H -1.37 4.09 0.64
H 0.34 -3.71 0.19
H 1.48 -0.37 1.57
N -1.86 2.28 -0.23
C 2.29 -3.45 -0.69
H -0.44 -1.36 -0.53
H -0.19 1.02 1.14
C -2.80 2.81 -1.18
O -2.18 3.24 -2.37
H -3.31 3.66 -0.71
C -1.24 4.27 -2.11
H 2.61 -2.45 1.76
H 2.73 -1.97 -2.20
C 1.56 -2.49 1.49
H 1.03 -2.14 -1.83
C -0.17 3.79 -1.13
H 2.17 -4.28 -1.40
H 1.60 -4.59 1.03
C 2.03 -2.12 -1.38
H 1.86 -0.02 -0.89
C 1.23 -1.14 0.83
H -0.43 -0.58 3.17
C 1.38 -3.65 0.51
H -3.51 2.03 -1.46
H -1.76 5.14 -1.70
H -1.47 -1.94 3.57
H -0.13 2.87 0.83
H -2.19 -1.11 1.36
C -1.23 -1.62 1.44
C 2.13 -0.95 -0.40
H 0.41 2.99 -1.59
N -0.48 0.48 0.35
H 0.51 4.61 -0.89
C -1.57 0.92 -0.36
C -0.85 3.27 0.13
H 3.17 -0.86 -0.06
SMILES: O=C(N[C@@H]1CCS[C@H]2CCCC[C@H]21)N1CCCOC1

39
C13H16F3N5O2
C 0.61 -2.60 -2.25
N 1.49 0.51 -1.18
H 1.38 -1.25 -3.90
H -5.09 4.29 1.74
F -1.05 -3.63 0.13
N 3.15 -1.01 -1.82
C 1.58 0.46 0.27
H 1.27 -3.38 -2.62
C 0.43 -0.33 0.90
F -1.52 -2.21 1.68
O -0.05 1.32 2.95
C 0.00 -1.52 0.02
C -4.20 3.69 1.87
H -0.04 -0.64 -3.04
H 1.59 1.46 0.69
C -3.49 3.71 3.07
C -2.06 2.17 2.00
C -0.55 -2.63 0.87
C 0.87 -1.24 -2.94
C 1.72 -0.82 -1.71
C -0.84 1.30 2.03
H 3.18 -0.16 -3.65
H -0.84 -1.17 -0.59
H 2.53 -0.02 0.52
N -2.78 2.19 0.88
C -2.36 2.91 3.13
C 1.11 -2.01 -0.91
H -1.73 2.85 4.00
H 3.85 0.71 -2.45
H -0.41 -2.97 -2.26
H 3.36 -1.98 -2.02
N -3.86 2.96 0.81
H -3.81 4.32 3.89
H 0.69 -0.64 1.91
F 0.40 -3.17 1.66
H 0.58 0.86 -1.46
O -0.73 0.52 0.96
H 1.84 -2.60 -0.35
N 3.78 -0.23 -2.83
SMILES: NN[C@@]12CC[C@@H]1[C@@H](C(F)(F)F)[C@H](OC(=O)c1cccnn1)CN2

39
C13H16F3N5O2
C -0.04 -2.09 -0.19
H -3.85 0.78 -3.13
H -1.04 -2.45 -0.44
C 1.94 -0.17 0.64
C -4.30 3.06 -0.69
H 3.01 -0.15 0.87
H 3.91 -2.71 2.41
C -2.65 1.14 -1.39
H 1.84 1.90 1.51
H -4.94 3.86 -0.33
H 0.65 -2.92 -0.29
C 2.21 0.64 -1.74
N -3.27 2.78 0.10
N -2.43 1.81 -0.26
H -5.44 2.65 -2.47
F 1.60 1.80 -1.49
H 0.29 1.28 0.91
C -3.72 1.38 -2.24
C -1.70 0.03 -1.73
N 2.02 -2.30 2.00
H 1.43 -2.87 2.61
H 0.13 0.11 3.14
N -0.04 -1.63 1.19
C 1.07 0.07 2.58
C 1.75 -0.49 -0.84
C 0.36 -0.99 -1.17
N 3.26 -1.97 2.61
H 0.30 -1.36 -2.20
H -0.74 -0.91 1.31
F 2.00 0.35 -3.03
C -4.58 2.39 -1.88
O -0.57 0.10 -1.02
C 1.24 1.01 1.36
H 1.91 0.16 3.27
C 1.25 -1.13 1.63
H 3.17 -1.90 3.62
F 3.52 0.86 -1.59
O -1.96 -0.82 -2.54
H 2.42 -1.32 -1.09
SMILES: NN[C@@]12CC[C@@H]1[C@H](C(F)(F)F)[C@H](OC(=O)c1cccnn1)CN2

39
C13H16F3N5O2
H -1.60 -0.25 -2.83
C 0.92 -1.21 0.16
H -3.37 1.65 5.60
C 0.05 -1.12 -1.08
H -1.13 0.68 4.88
H 0.35 -1.64 0.99
H 2.57 0.97 -0.98
H -0.52 -0.91 -4.09
F 1.97 -3.22 -0.48
O -0.00 0.82 1.08
H -4.84 2.56 3.78
C 1.56 1.20 -0.65
C -0.67 -0.79 -3.02
C -3.87 2.13 3.56
N 0.67 1.17 -1.82
F 3.21 -1.46 -0.51
H 0.16 -2.77 -2.53
N 2.08 0.09 -4.02
H -0.24 1.55 -1.56
N -3.54 2.13 2.27
O 0.49 -0.04 3.10
C -0.56 -2.07 -2.12
C 2.18 -2.05 0.12
H 1.75 1.04 -3.87
H 1.59 -0.29 -4.82
C -0.24 0.57 2.36
C 0.52 -0.22 -2.22
C -1.84 1.10 4.19
N 1.72 -0.70 -2.88
C -1.55 1.14 2.83
H 2.52 -0.68 -2.27
N -2.37 1.64 1.90
H -0.82 -0.57 -0.70
H 2.00 0.33 1.28
C 1.21 0.27 0.53
F 2.60 -2.31 1.36
H -1.48 -2.57 -1.85
C -3.05 1.63 4.57
H 1.58 2.22 -0.26
SMILES: NN[C@@]12CC[C@H]1[C@@H](C(F)(F)F)[C@H](OC(=O)c1cccnn1)CN2